Computed conformers (gas phase, atoms numbered as in the SMILES, hydrogens last, ±0.4 kJ/mol)

**COC(=O)[C@@H](Cl)CCCl**

{"conformer": "1", "shape": "C1-O2-C3-O4 3°; O2-C3-C5-Cl6 77°; C3-C5-C7-C8 178°; C5-C7-C8-Cl9 -63°", "relative_energy_kj_per_mol": 0.0}
{"conformer": "2", "shape": "C1-O2-C3-O4 3°; O2-C3-C5-Cl6 79°; C3-C5-C7-C8 63°; C5-C7-C8-Cl9 60°", "relative_energy_kj_per_mol": 0.3}
{"conformer": "3", "shape": "C1-O2-C3-O4 -3°; O2-C3-C5-Cl6 -77°; C3-C5-C7-C8 58°; C5-C7-C8-Cl9 63°", "relative_energy_kj_per_mol": 6.3}
{"conformer": "4", "shape": "C1-O2-C3-O4 3°; O2-C3-C5-Cl6 80°; C3-C5-C7-C8 177°; C5-C7-C8-Cl9 -177°", "relative_energy_kj_per_mol": 6.5}
{"conformer": "5", "shape": "C1-O2-C3-O4 4°; O2-C3-C5-Cl6 79°; C3-C5-C7-C8 66°; C5-C7-C8-Cl9 177°", "relative_energy_kj_per_mol": 6.8}

**COC(=O)[C@@H](Cl)CCS**

{"conformer": "1", "shape": "C1-O2-C3-O4 3°; O2-C3-C5-Cl6 77°; C3-C5-C7-C8 -178°; C5-C7-C8-S9 -58°; C7-C8-S9-H18 80°", "relative_energy_kj_per_mol": 0.0}
{"conformer": "2", "shape": "C1-O2-C3-O4 -1°; O2-C3-C5-Cl6 148°; C3-C5-C7-C8 176°; C5-C7-C8-S9 -61°; C7-C8-S9-H18 -65°", "relative_energy_kj_per_mol": 3.3}
{"conformer": "3", "shape": "C1-O2-C3-O4 -1°; O2-C3-C5-Cl6 91°; C3-C5-C7-C8 84°; C5-C7-C8-S9 -55°; C7-C8-S9-H18 -54°", "relative_energy_kj_per_mol": 3.4}
{"conformer": "4", "shape": "C1-O2-C3-O4 3°; O2-C3-C5-Cl6 82°; C3-C5-C7-C8 67°; C5-C7-C8-S9 178°; C7-C8-S9-H18 65°", "relative_energy_kj_per_mol": 3.4}
{"conformer": "5", "shape": "C1-O2-C3-O4 3°; O2-C3-C5-Cl6 81°; C3-C5-C7-C8 62°; C5-C7-C8-S9 60°; C7-C8-S9-H18 -178°", "relative_energy_kj_per_mol": 4.7}